Calculated electron affinities of radicals (isolated molecules, 298.15 K, machine-learned potential, ±2 kJ/mol)

| radical | anion | electron affinity (kJ/mol) |
| --- | --- | --- |
| CC(C)(C)[C]1CC(S(C)(=O)=O)OC1=O | CC(C)(C)[C-]1CC(S(C)(=O)=O)OC1=O | 221.5 |
| CC(C)(C)C1C[C](S(C)(=O)=O)OC1=O | CC(C)(C)C1C[C-](S(C)(=O)=O)OC1=O | 212.6 |
| [CH2]S(=O)(=O)C1CC(C(C)(C)C)C(=O)O1 | [CH2-]S(=O)(=O)C1CC(C(C)(C)C)C(=O)O1 | 260.9 |
| CC(C)(C)C1C[C](S)C(=O)O1 | CC(C)(C)C1C[C-](S)C(=O)O1 | 175.0 |
| CC(C)(C)C1CC([S])C(=O)O1 | CC(C)(C)C1CC([S-])C(=O)O1 | 261.8 |
| CC(C)(C)C1C[CH]C(=O)O1 | CC(C)(C)C1C[CH-]C(=O)O1 | 169.5 |
| CC(C)[C]1CC(Br)OC1=O | CC(C)[C-]1CC(Br)OC1=O | 211.4 |
| CC(C)C1C[C](C#N)C(=O)O1 | CC(C)C1C[C-](C#N)C(=O)O1 | 269.9 |
| CC(C)C1C[C](C(=O)O)C(=O)O1 | CC(C)C1C[C-](C(=O)O)C(=O)O1 | 293.4 |
| CC(C)C1CC(C([O])=O)C(=O)O1 | CC(C)C1CC(C(=O)[O-])C(=O)O1 | 383.5 |
| CC(C)[C]1CC(C(=O)O)OC1=O | CC(C)[C-]1CC(C(=O)O)OC1=O | 222.2 |
| CC(C)C1C[C](C(=O)O)OC1=O | CC(C)C1C[C-](C(=O)O)OC1=O | 178.4 |
| CC(C)C1CC(C([O])=O)OC1=O | CC(C)C1CC(C(=O)[O-])OC1=O | 392.5 |
| CC(C)[C]1CC(C(N)=O)OC1=O | CC(C)[C-]1CC(C(N)=O)OC1=O | 189.1 |
| CC(C)C1C[C](C(N)=O)OC1=O | CC(C)C1C[C-](C(N)=O)OC1=O | 157.3 |
| CC(C)C1CC(C([NH])=O)OC1=O | CC(C)C1CC(C([NH-])=O)OC1=O | 336.9 |
| CC(C)C1C[C](C2CC2)C(=O)O1 | CC(C)C1C[C-](C2CC2)C(=O)O1 | 151.8 |
| CC(C)[C]1CC(C2CC2)OC1=O | CC(C)[C-]1CC(C2CC2)OC1=O | 160.3 |
| CC(C)C1C[C](C=O)C(=O)O1 | CC(C)C1C[C-](C=O)C(=O)O1 | 278.7 |
| CC(C)[C]1CC(C=O)OC1=O | CC(C)[C-]1CC(C=O)OC1=O | 195.5 |
| CC(C)C1C[C](C=O)OC1=O | CC(C)C1C[C-](C=O)OC1=O | 180.6 |